## Electron affinities of radicals (computed, gas phase, 298.15 K, ±0.02 eV)

radical: anion; electron affinity (eV)
CC(=O)OCC(C)CC[NH]: CC(=O)OCC(C)CC[NH-]; 1.105
[CH2]C(=O)OCC(C)CC1CC1: [CH2-]C(=O)OCC(C)CC1CC1; 1.862
[CH2]C(=O)OCC(C)CC(C)(C)C: [CH2-]C(=O)OCC(C)CC(C)(C)C; 1.934
[CH2]C(=O)OCC(C)CCN: [CH2-]C(=O)OCC(C)CCN; 1.982
CC(=O)OCC(C)[CH]C=O: CC(=O)OCC(C)[CH-]C=O; 2.006
[CH2]C(=O)OCC(C)CBr: [CH2-]C(=O)OCC(C)CBr; 2.016
CC(=O)OCC(C)[CH]C(=O)O: CC(=O)OCC(C)[CH-]C(=O)O; 2.048
[CH2]C(=O)OCC(C)CC=O: [CH2-]C(=O)OCC(C)CC=O; 2.075
[CH2]C(=O)OCC(C)CC(=O)O: [CH2-]C(=O)OCC(C)CC(=O)O; 2.306
CC(=O)OCC(C)CC([O])=O: CC(=O)OCC(C)CC(=O)[O-]; 3.512